Bond lengths and angles of C#CCC(=O)Nc1c[nH]nn1 (computed, gas phase, atoms numbered as in the SMILES, hydrogens last):

{"bond": "C1#C2", "length_angstrom": 1.205}
{"bond": "C2-C3", "length_angstrom": 1.458}
{"bond": "C3-C4", "length_angstrom": 1.525}
{"bond": "C4=O5", "length_angstrom": 1.217}
{"bond": "C4-N6", "length_angstrom": 1.355}
{"bond": "N6-C7", "length_angstrom": 1.387}
{"bond": "C7:C8", "length_angstrom": 1.372}
{"bond": "C8:N9", "length_angstrom": 1.355}
{"bond": "N9:N10", "length_angstrom": 1.333}
{"bond": "N10:N11", "length_angstrom": 1.305}
{"bond": "N11:C7", "length_angstrom": 1.356}

{"angle": "C1-C2-C3", "value_degrees": 177.5}
{"angle": "C2-C3-C4", "value_degrees": 115.7}
{"angle": "C3-C4-O5", "value_degrees": 120.5}
{"angle": "C3-C4-N6", "value_degrees": 116.1}
{"angle": "O5-C4-N6", "value_degrees": 123.4}
{"angle": "C4-N6-C7", "value_degrees": 123.5}
{"angle": "N6-C7-C8", "value_degrees": 131.1}
{"angle": "N6-C7-N11", "value_degrees": 119.2}
{"angle": "C8-C7-N11", "value_degrees": 109.7}
{"angle": "C7-C8-N9", "value_degrees": 102.4}
{"angle": "C8-N9-N10", "value_degrees": 112.4}
{"angle": "N9-N10-N11", "value_degrees": 107.0}
{"angle": "N10-N11-C7", "value_degrees": 108.5}